Computed proton affinities (isolated molecules, 298.15 K, ±0.5 kcal/mol)

Nc1ccc(-c2ccc(-c3ccco3)o2)cc1

ion formed                          atom  proton affinity (kcal/mol)
[NH3+]c1ccc(-c2ccc(-c3ccco3)o2)cc1  N     212.3

OCc1cnc(Br)nc1

ion formed           atom  proton affinity (kcal/mol)
OCc1cnc(Br)[nH+]c1   N     214.3
[OH2+]Cc1cnc(Br)nc1  O     178.3

CC(C)c1cocc1C(=O)O

ion formed              atom  proton affinity (kcal/mol)
CC(C)c1cocc1C(O)=[OH+]  O     199.5

COC(=O)CC(C)CN

ion formed           atom  proton affinity (kcal/mol)
COC(=O)CC(C)C[NH3+]  N     232.3